Calculated enthalpies of homolysis (isolated molecules, 298.15 K, some bonds left out, machine-learned potential, ±2 kJ/mol):

C=CC(SC=CB(O)O)S(C)=O:

| bond | radicals formed | enthalpy of homolysis (kJ/mol) |
| --- | --- | --- |
| B-O | C=CC(SC=C[B]O)S(C)=O + hydroxyl radical ([OH]) | 631 |
| C-B | [CH]=CSC(C=C)S(C)=O + O[B]O | 503 |
| O-H | C=CC(SC=CB([O])O)S(C)=O + hydrogen atom ([H]) | 492 |
| C-H | [CH]=CC(SC=CB(O)O)S(C)=O + hydrogen atom ([H]) | 476 |
| C-H | C=[C]C(SC=CB(O)O)S(C)=O + hydrogen atom ([H]) | 469 |
| C-H | [CH2]S(=O)C(C=C)SC=CB(O)O + hydrogen atom ([H]) | 433 |
| C-H | C=CC(SC=[C]B(O)O)S(C)=O + hydrogen atom ([H]) | 428 |
| C-H | C=CC(S[C]=CB(O)O)S(C)=O + hydrogen atom ([H]) | 426 |
| C-C | vinyl radical ([CH]=C) + CS(=O)[CH]SC=CB(O)O | 404 |
| C-S | C=CC([S])S(C)=O + [CH]=CB(O)O | 366 |
| C-H | C=C[C](SC=CB(O)O)S(C)=O + hydrogen atom ([H]) | 348 |
| C-S | C=CC(SC=CB(O)O)[S]=O + methyl radical ([CH3]) | 241 |
| C-S | C=C[CH]S(C)=O + OB(O)C=C[S] | 227 |
| C-S | C=C[CH]SC=CB(O)O + C[S]=O | 156 |

FCCc1ccco1:

| bond | radicals formed | enthalpy of homolysis (kJ/mol) |
| --- | --- | --- |
| C-H | FCCc1[c]cco1 + hydrogen atom ([H]) | 502 |
| C-H | FCCc1c[c]co1 + hydrogen atom ([H]) | 502 |
| C-H | FCCc1cc[c]o1 + hydrogen atom ([H]) | 502 |
| C-F | fluorine atom ([F]) + [CH2]Cc1ccco1 | 475 |
| C-C | [CH2]CF + [c]1ccco1 | 471 |
| C-H | F[CH]Cc1ccco1 + hydrogen atom ([H]) | 420 |
| C-H | FC[CH]c1ccco1 + hydrogen atom ([H]) | 359 |
| C-C | [CH2]F + [CH2]c1ccco1 | 320 |

CCC(C)(C)CC(=O)OC:

| bond | radicals formed | enthalpy of homolysis (kJ/mol) |
| --- | --- | --- |
| C-H | [CH2]C(C)(CC)CC(=O)OC + hydrogen atom ([H]) | 428 |
| C-H | [CH2]CC(C)(C)CC(=O)OC + hydrogen atom ([H]) | 421 |
| C-O | CCC(C)(C)C[C]=O + methoxy radical (C[O]) | 418 |
| C-H | [CH2]OC(=O)CC(C)(C)CC + hydrogen atom ([H]) | 415 |
| C-H | C[CH]C(C)(C)CC(=O)OC + hydrogen atom ([H]) | 414 |
| C-H | CCC(C)(C)[CH]C(=O)OC + hydrogen atom ([H]) | 395 |
| C-C | [CH2]C(C)(C)CC + CO[C]=O | 394 |
| C-C | methyl radical ([CH3]) + [CH2]C(C)(C)CC(=O)OC | 375 |
| C-O | CCC(C)(C)CC([O])=O + methyl radical ([CH3]) | 363 |
| C-C | CC[C](C)CC(=O)OC + methyl radical ([CH3]) | 363 |
| C-C | ethyl radical ([CH2]C) + COC(=O)C[C](C)C | 355 |
| C-C | CC[C](C)C + [CH2]C(=O)OC | 346 |

C=CCNC(=O)c1cccc(C(C)C)c1:

| bond | radicals formed | enthalpy of homolysis (kJ/mol) |
| --- | --- | --- |
| C-H | C=CCNC(=O)c1c[c]cc(C(C)C)c1 + hydrogen atom ([H]) | 471 |
| C-H | C=CCNC(=O)c1cc[c]c(C(C)C)c1 + hydrogen atom ([H]) | 470 |
| C-H | C=CCNC(=O)c1[c]ccc(C(C)C)c1 + hydrogen atom ([H]) | 464 |
| C-H | [CH]=CCNC(=O)c1cccc(C(C)C)c1 + hydrogen atom ([H]) | 464 |
| C-H | C=CCNC(=O)c1[c]c(C(C)C)ccc1 + hydrogen atom ([H]) | 461 |
| C-H | C=[C]CNC(=O)c1cccc(C(C)C)c1 + hydrogen atom ([H]) | 457 |
| N-H | C=CC[N]C(=O)c1cccc(C(C)C)c1 + hydrogen atom ([H]) | 446 |
| C-H | [CH2]C(C)c1cccc(C(=O)NCC=C)c1 + hydrogen atom ([H]) | 425 |
| C-C | C=CCN[C]=O + CC(C)c1c[c]ccc1 | 424 |
| C-C | C=CCNC(=O)c1c[c]ccc1 + isopropyl radical (C[CH]C) | 423 |
| C-N | C=CC[NH] + CC(C)c1cccc([C]=O)c1 | 403 |
| C-C | vinyl radical ([CH]=C) + [CH2]NC(=O)c1cccc(C(C)C)c1 | 391 |
| C-H | C=CCNC(=O)c1cccc([C](C)C)c1 + hydrogen atom ([H]) | 364 |
| C-N | allyl radical ([CH2]C=C) + CC(C)c1cccc(C([NH])=O)c1 | 333 |
| C-H | C=C[CH]NC(=O)c1cccc(C(C)C)c1 + hydrogen atom ([H]) | 331 |
| C-C | C=CCNC(=O)c1cccc([CH]C)c1 + methyl radical ([CH3]) | 322 |

CC(C)(C)C1CCCC(Br)O1:

| bond | radicals formed | enthalpy of homolysis (kJ/mol) |
| --- | --- | --- |
| C-H | [CH2]C(C)(C)C1CCCC(Br)O1 + hydrogen atom ([H]) | 430 |
| C-H | CC(C)(C)C1[CH]CCC(Br)O1 + hydrogen atom ([H]) | 418 |
| C-H | CC(C)(C)C1C[CH]CC(Br)O1 + hydrogen atom ([H]) | 417 |
| C-H | CC(C)(C)C1CCC[C](Br)O1 + hydrogen atom ([H]) | 409 |
| C-H | CC(C)(C)[C]1CCCC(Br)O1 + hydrogen atom ([H]) | 404 |
| C-C | methyl radical ([CH3]) + C[C](C)C1CCCC(Br)O1 | 367 |
| C-C | tert-butyl radical (C[C](C)C) + BrC1CCC[CH]O1 | 361 |
| C-Br | CC(C)(C)C1CCC[CH]O1 + bromine atom ([Br]) | 299 |

NCCCO[N+](=O)[O-]:

| bond | radicals formed | enthalpy of homolysis (kJ/mol) |
| --- | --- | --- |
| C-H | NC[CH]CO[N+](=O)[O-] + hydrogen atom ([H]) | 419 |
| N-H | [NH]CCCO[N+](=O)[O-] + hydrogen atom ([H]) | 416 |
| C-H | N[CH]CCO[N+](=O)[O-] + hydrogen atom ([H]) | 385 |
| C-C | [CH2]CN + [CH2]O[N+](=O)[O-] | 382 |
| C-N | amino radical ([NH2]) + [CH2]CCO[N+](=O)[O-] | 362 |
| C-O | [CH2]CCN + [O][N+](=O)[O-] | 352 |
| C-C | [CH2]N + [CH2]CO[N+](=O)[O-] | 351 |
| N-O | NCCC[O] + O=[N+][O-] | 174 |

COC(=O)CN(C)C(=O)CCN:

| bond | radicals formed | enthalpy of homolysis (kJ/mol) |
| --- | --- | --- |
| C-H | [CH2]OC(=O)CN(C)C(=O)CCN + hydrogen atom ([H]) | 426 |
| N-H | COC(=O)CN(C)C(=O)CC[NH] + hydrogen atom ([H]) | 423 |
| C-O | methoxy radical (C[O]) + CN(C[C]=O)C(=O)CCN | 420 |
| C-H | COC(=O)CN(C)C(=O)[CH]CN + hydrogen atom ([H]) | 408 |
| C-H | [CH2]N(CC(=O)OC)C(=O)CCN + hydrogen atom ([H]) | 399 |
| C-N | C[N]CC(=O)OC + NCC[C]=O | 395 |
| C-H | COC(=O)CN(C)C(=O)C[CH]N + hydrogen atom ([H]) | 388 |
| C-N | COC(=O)C[N]C(=O)CCN + methyl radical ([CH3]) | 377 |
| C-H | COC(=O)[CH]N(C)C(=O)CCN + hydrogen atom ([H]) | 374 |
| C-C | COC(=O)CN(C)[C]=O + [CH2]CN | 373 |
| C-N | [CH2]CC(=O)N(C)CC(=O)OC + amino radical ([NH2]) | 367 |
| C-N | [CH2]C(=O)OC + C[N]C(=O)CCN | 362 |
| C-C | CO[C]=O + [CH2]N(C)C(=O)CCN | 357 |
| C-C | [CH2]C(=O)N(C)CC(=O)OC + [CH2]N | 341 |